Reaction enthalpies from bond strengths (computed, isolated molecules, 298.15 K, bond dissociation enthalpies in kcal/mol, from a machine-learned potential, ±0.7 kcal/mol):

FC(F)(F)C=Cc1ccc(C(F)(F)F)cc1 + CCl -> Cc1ccc(C(F)(F)F)cc1 + FC(F)(F)C=CCl: ΔH 2.7 kcal/mol
  broken: C-C in FC(F)(F)C=Cc1ccc(C(F)(F)F)cc1 118.0, C-Cl in CCl 83.6
  formed: C-C in Cc1ccc(C(F)(F)F)cc1 103.9, C-Cl in FC(F)(F)C=CCl 95.0